## Conformers (calculated, gas phase, atoms numbered as in the SMILES, hydrogens last, ±0.4 kJ/mol)

### C#Cc1ccc(C(C)C)c([C@H](O)c2cnc(OCC)cn2)c1

conformer	shape	ΔE (kJ/mol)
1	C5-C6-C7-C8 73°; C6-C10-C11-O12 -69°; C10-C11-O12-H34 -94°; C10-C11-C13-C14 -83°; N15-C16-O17-C18 3°; hydrogen bond O12-H···N21 2.11 Å	0.00
2	C5-C6-C7-C8 101°; C6-C10-C11-O12 -129°; C10-C11-O12-H34 -160°; C10-C11-C13-C14 -21°; N15-C16-O17-C18 -1°; hydrogen bond O12-H···N21 2.14 Å	0.04
3	C5-C6-C7-C8 51°; C6-C10-C11-O12 61°; C10-C11-O12-H34 49°; C10-C11-C13-C14 125°; N15-C16-O17-C18 -2°	1.03
4	C5-C6-C7-C8 42°; C6-C10-C11-O12 -145°; C10-C11-O12-H34 52°; C10-C11-C13-C14 114°; N15-C16-O17-C18 -1°	2.93
5	C5-C6-C7-C8 -112°; C6-C10-C11-O12 -132°; C10-C11-O12-H34 -155°; C10-C11-C13-C14 -28°; N15-C16-O17-C18 0°; hydrogen bond O12-H···N21 2.08 Å	3.50

### C#Cc1ccc(C(C)C)c(CF)c1

conformer	shape	ΔE (kJ/mol)
1	C5-C6-C7-C8 -73°; C6-C10-C11-F12 -65°	0.00
2	C5-C6-C7-C8 -80°; C6-C10-C11-F12 -176°	3.59
3	C5-C6-C7-C8 141°; C6-C10-C11-F12 -61°	10.84

### C#Cc1ccc([C@H](C)[C@H]2CCCCC[C@H]3C[C@H]32)c(F)c1[N+](=O)[O-]

conformer	shape	ΔE (kJ/mol)
1	C5-C6-C7-C8 57°; C6-C7-C9-C10 -170°; C18-C20-N21-O22 110°	0.00
2	C5-C6-C7-C8 -112°; C6-C7-C9-C10 -163°; C18-C20-N21-O22 72°	0.87
3	C5-C6-C7-C8 -112°; C6-C7-C9-C10 -164°; C18-C20-N21-O22 -74°	1.10
4	C5-C6-C7-C8 24°; C6-C7-C9-C10 70°; C18-C20-N21-O22 -100°	1.93
5	C5-C6-C7-C8 41°; C6-C7-C9-C10 -61°; C18-C20-N21-O22 112°	5.18

### C#Cc1ccc([C@H](C)[C@H]2CCCCC[C@H]3C[C@@H]32)c(F)c1[N+](=O)[O-]

conformer	shape	ΔE (kJ/mol)
1	C5-C6-C7-C8 45°; C6-C7-C9-C10 -180°; C18-C20-N21-O22 72°	0.00
2	C5-C6-C7-C8 45°; C6-C7-C9-C10 -68°; C18-C20-N21-O22 -91°	2.15
3	C5-C6-C7-C8 -117°; C6-C7-C9-C10 -175°; C18-C20-N21-O22 -112°	2.75
4	C5-C6-C7-C8 24°; C6-C7-C9-C10 64°; C18-C20-N21-O22 96°	4.07
5	C5-C6-C7-C8 -131°; C6-C7-C9-C10 -64°; C18-C20-N21-O22 -104°	7.95

### C#Cc1ccc([C@H](C)[C@H]2CCCCC[C@@H]3C[C@H]32)c(F)c1[N+](=O)[O-]

conformer	shape	ΔE (kJ/mol)
1	C5-C6-C7-C8 77°; C6-C7-C9-C10 173°; C18-C20-N21-O22 96°	0.00
2	C5-C6-C7-C8 -106°; C6-C7-C9-C10 175°; C18-C20-N21-O22 -72°	5.28
3	C5-C6-C7-C8 26°; C6-C7-C9-C10 75°; C18-C20-N21-O22 67°	6.29
4	C5-C6-C7-C8 -109°; C6-C7-C9-C10 168°; C18-C20-N21-O22 -106°	8.88

### C#Cc1ccc([C@H](C)[C@H]2CCCCC[C@@H]3C[C@@H]32)c(F)c1[N+](=O)[O-]

conformer	shape	ΔE (kJ/mol)
1	C5-C6-C7-C8 -117°; C6-C7-C9-C10 180°; C18-C20-N21-O22 68°	0.00
2	C5-C6-C7-C8 48°; C6-C7-C9-C10 -67°; C18-C20-N21-O22 -114°	1.20
3	C5-C6-C7-C8 47°; C6-C7-C9-C10 -66°; C18-C20-N21-O22 -94°	1.34
4	C5-C6-C7-C8 -139°; C6-C7-C9-C10 63°; C18-C20-N21-O22 70°	6.42
5	C5-C6-C7-C8 -129°; C6-C7-C9-C10 -63°; C18-C20-N21-O22 -88°	7.72